Bond strengths, calculated (gas phase, 298.15 K, machine-learned potential, ±0.02 eV)

Cn1nnc2c([Si](C)(C)C)c(O)ccc21:

bond: radicals formed | bond dissociation enthalpy (eV)
C-N: [CH3] (methyl radical) + C[Si](C)(C)c1c(O)ccc2c1N=N[N]2 | 3.721
C-Si: Cn1nnc2[c]c(O)ccc21 + C[Si](C)C | 4.747
C-Si: Cn1nnc2c([Si](C)C)c(O)ccc21 + [CH3] (methyl radical) | 3.954
C-O: Cn1nnc2c([Si](C)(C)C)[c]ccc21 + [OH] (hydroxyl radical) | 4.766
C-H: [CH2]n1nnc2c([Si](C)(C)C)c(O)ccc21 + [H] (hydrogen atom) | 4.092
C-H: [CH2][Si](C)(C)c1c(O)ccc2c1nnn2C + [H] (hydrogen atom) | 4.312
O-H: Cn1nnc2c([Si](C)(C)C)c([O])ccc21 + [H] (hydrogen atom) | 3.711
C-H: Cn1nnc2c([Si](C)(C)C)c(O)[c]cc21 + [H] (hydrogen atom) | 4.959
C-H: Cn1nnc2c([Si](C)(C)C)c(O)c[c]c21 + [H] (hydrogen atom) | 4.933

NCC(O)C[N+](=O)[O-]:

C-N: [NH2] (amino radical) + [CH2]C(O)C[N+](=O)[O-] | 3.837
C-C: [CH2]N + O=[N+]([O-])C[CH]O | 3.491
C-O: NC[CH]C[N+](=O)[O-] + [OH] (hydroxyl radical) | 4.206
C-C: NC[CH]O + [CH2][N+](=O)[O-] | 3.764
N-H: [NH]CC(O)C[N+](=O)[O-] + [H] (hydrogen atom) | 4.394
C-H: N[CH]C(O)C[N+](=O)[O-] + [H] (hydrogen atom) | 4.007
C-H: NC[C](O)C[N+](=O)[O-] + [H] (hydrogen atom) | 3.988
O-H: NCC([O])C[N+](=O)[O-] + [H] (hydrogen atom) | 4.726
C-H: NCC(O)[CH][N+](=O)[O-] + [H] (hydrogen atom) | 4.260
C-N: [CH2]C(O)CN + O=[N+][O-] | 2.717